Calculated geometry (isolated molecules, Å, at the energy minimum)

41
C12H23F2N2OP
H 2.559 2.582 -1.046
H -3.353 -1.140 -0.626
H -1.440 -3.715 1.572
O -0.079 1.530 3.248
H 1.520 3.664 -1.990
C 0.707 1.690 -1.694
H -2.651 -2.419 1.485
H -1.323 1.251 -2.360
C 0.428 -0.721 -1.189
C 2.151 0.880 3.831
N 1.189 0.647 1.611
H 2.090 0.332 1.295
N 0.796 0.606 -0.710
H -1.221 2.543 -1.160
H 1.171 1.294 -2.598
F 2.326 -0.929 -2.579
C -0.360 -1.388 -0.048
H -3.617 -2.516 -1.709
H -0.207 1.855 0.676
H -0.185 -0.660 -2.098
H 0.358 -1.881 0.615
C -2.206 -3.257 0.947
H -0.731 2.843 -2.824
F 2.517 -1.602 -0.510
C 0.175 0.839 0.583
C -0.728 2.101 -2.026
C -0.947 -0.189 0.693
H 1.409 -2.547 -1.865
H 3.027 0.451 3.351
C 1.654 -1.530 -1.560
H 1.123 3.307 -0.312
H -2.551 -1.212 -2.211
H 2.404 1.850 4.250
C 1.529 2.881 -1.231
C -2.878 -1.800 -1.352
H -1.823 0.202 0.171
H 1.838 0.236 4.650
H -1.216 -0.389 1.727
H -2.976 -4.004 0.759
P -1.465 -2.741 -0.650
C 0.988 1.055 2.886

Structure: CC(=O)N[C@@H]1C[C@@H](P(C)C)[C@H](C(F)F)N1C(C)C

44
C12H21N3O7S
O 2.441 -1.448 -1.596
H 1.721 3.960 -0.506
H 3.630 0.675 -0.652
H -3.381 -0.988 -0.558
H -0.697 2.016 1.029
N -2.821 -0.670 0.215
C 2.476 3.230 -0.790
C 1.843 1.826 -0.942
C -0.972 -3.730 -0.122
O -3.015 -2.921 -1.041
H -0.391 -3.946 0.775
C -2.050 -1.697 0.891
H 2.924 3.559 -1.725
C 3.536 3.068 0.329
C 2.766 0.957 -0.047
H 2.421 1.993 1.624
H -0.169 -0.835 -1.144
H -2.966 2.099 -0.971
C -3.647 1.527 -0.344
H 3.544 3.897 1.031
S 1.886 -1.597 -0.289
H 2.576 -0.442 1.453
H -0.077 -2.018 1.667
C 0.408 1.787 -0.486
N 2.151 -0.216 0.563
H 1.850 1.469 -1.968
H -2.920 -3.705 0.814
O -0.265 -2.868 -1.012
H -0.403 -0.356 1.228
H -1.127 -4.654 -0.673
O 0.228 2.229 0.761
O -2.146 1.093 1.465
N 3.226 1.819 1.029
C 0.084 -1.620 -0.434
H -4.201 2.215 0.288
H -4.336 0.973 -0.978
H -2.352 -2.771 -1.725
C -2.305 -3.069 0.180
H -2.390 -1.765 1.925
C -0.554 -1.383 0.920
C -2.810 0.635 0.530
O -0.499 1.377 -1.176
H 4.532 2.981 -0.103
O 2.249 -2.685 0.567

Structure: CC(=O)N[C@@H]1C[C@@H](S(=O)(=O)N[C@@H]2NCC[C@@H]2C(=O)O)OC[C@@H]1O

44
C12H21N3O7S
O -3.547 -2.046 0.533
H -2.121 -2.145 -2.519
C 0.235 -2.322 1.970
O -2.785 -0.308 -1.818
C 2.686 2.016 -0.320
N -1.004 -2.308 1.444
C 1.447 1.958 -1.261
C -2.551 -2.348 -0.439
C -1.315 -0.276 0.118
H 2.527 -0.875 1.027
H 1.076 -3.509 3.510
H 0.652 4.371 0.717
O -0.051 -1.195 -2.763
H -2.121 0.031 0.785
C 2.444 0.996 0.767
H 3.343 4.085 -0.286
C 0.351 -2.704 3.419
H -0.431 -2.136 -0.528
H -1.803 -2.437 2.041
C -2.829 -1.732 -1.801
H 1.684 2.496 -2.182
H -2.471 -3.432 -0.570
H 0.181 2.203 0.274
H -1.840 1.353 -1.204
H -0.382 0.129 0.504
H 0.734 -1.845 3.966
H 1.166 4.635 -0.947
S -0.243 0.186 -2.432
H -0.596 -3.015 3.853
O 1.225 -2.042 1.296
O -0.464 1.167 -3.440
N 1.059 0.604 -1.567
H 3.605 1.779 -0.849
H -4.410 -2.252 0.169
C -1.247 -1.799 0.108
C 2.603 3.456 0.205
H -3.840 -1.980 -2.123
H 2.788 3.478 1.275
C -1.640 0.284 -1.258
C 1.156 3.915 -0.130
O 1.763 1.200 1.746
O 2.960 -0.198 0.462
N 0.418 2.723 -0.567
H 1.589 -0.165 -1.185

Structure: CC(=O)N[C@@H]1C[C@@H](S(=O)(=O)N[C@H]2NCC[C@H]2C(=O)O)OC[C@@H]1O

44
C12H21N3O7S
C -1.550 1.289 -0.106
H 1.309 -0.110 2.924
C 0.182 2.474 -1.457
H 2.289 -4.526 2.340
C 2.070 -2.039 0.997
C -1.186 1.811 -1.494
H -0.111 3.201 -3.220
C 1.197 1.505 -0.879
O 1.160 -2.044 -1.236
H -0.332 -0.499 -0.187
H 0.199 -2.660 1.962
C -4.318 3.340 -2.975
H -1.153 0.985 -2.206
O 1.189 -3.957 -0.075
H -4.803 3.146 -3.926
H -2.304 3.599 -1.484
H -5.059 3.229 -2.184
C 3.307 -2.829 1.474
O -0.977 1.068 2.875
H 1.301 -3.033 4.007
H -2.475 0.715 -0.152
N 1.885 -2.646 3.279
O -3.285 1.195 -3.229
H 1.285 0.631 -1.532
C 1.087 -2.072 2.211
H 3.582 -3.880 3.372
C -0.417 0.416 0.407
C 1.438 -2.640 -0.226
H 4.073 -2.128 1.797
H 0.766 -4.252 -0.892
O -1.742 -1.133 1.983
O 0.814 1.103 0.433
H 0.132 3.356 -0.804
S -0.758 -0.104 2.093
H 2.306 -1.008 0.749
C -3.231 2.316 -2.764
N -2.170 2.747 -2.005
N 0.602 -0.780 2.655
H -3.937 4.359 -2.953
C 2.792 -3.613 2.673
H 3.724 -3.466 0.697
O 0.636 2.829 -2.744
H 2.169 1.983 -0.786
H -1.687 2.123 0.586

Structure: CC(=O)N[C@@H]1C[C@H](S(=O)(=O)N[C@@H]2NCC[C@H]2C(=O)O)OC[C@H]1O

27
C8H11ClF3NO2S
C 0.393 0.365 -0.868
S -3.459 0.924 -1.883
H 0.696 -2.709 3.711
H 0.714 -1.999 0.570
F 1.266 3.175 -1.145
C -0.401 -0.237 0.293
H -0.931 2.006 -1.099
F 2.300 1.713 -2.320
H -2.544 -0.595 0.310
O 0.131 -0.106 3.022
C 1.349 -2.162 3.035
C -1.701 -0.719 -0.365
F 3.161 2.418 -0.476
C 2.034 2.086 -1.073
C -0.674 1.106 -1.658
H 2.143 -1.714 3.626
C -1.854 0.123 -1.655
C 0.552 -1.057 2.391
H 1.778 -2.855 2.314
H -1.774 -0.529 -2.523
H -0.600 0.586 0.980
H -0.359 1.393 -2.657
H -1.625 -1.778 -0.610
Cl 1.055 -0.984 -1.878
H -3.420 1.660 -0.765
N 0.309 -1.217 1.056
O 1.459 1.108 -0.335

Structure: CC(=O)N[C@@H]1C[C@@H](S)C[C@@]1(Cl)OC(F)(F)F

27
C8H11ClF3NO2S
C 1.180 -2.828 -0.022
H -3.265 -0.207 -0.302
N 0.825 1.330 -0.239
H 1.226 1.504 0.666
H -1.366 1.480 1.284
C -1.600 -1.431 0.341
H 2.897 2.776 -0.047
H -1.767 -2.169 1.116
Cl 0.376 -0.649 2.044
F 1.619 -3.449 -1.102
H -2.476 -0.154 2.849
C -2.514 -0.187 0.486
S -3.511 -0.156 1.999
H -2.059 1.819 -0.298
O 0.772 -1.595 -0.404
C -1.603 1.045 0.314
O 1.083 1.528 -2.480
F 2.175 -2.776 0.855
F 0.204 -3.554 0.519
H 2.728 3.443 -1.686
H -0.488 0.299 -1.387
C 1.487 1.755 -1.356
H 3.595 1.933 -1.441
H -1.758 -1.905 -0.629
C 2.753 2.530 -1.097
C -0.182 -0.877 0.341
C -0.332 0.494 -0.324

Structure: CC(=O)N[C@@H]1C[C@H](S)C[C@@]1(Cl)OC(F)(F)F